Bonds broken and formed, calculated (gas phase, 298.15 K, bond dissociation enthalpies in kJ/mol, from a machine-learned potential, ±2 kJ/mol):

CC(=O)N(C)CC(C)C + BrBr (bromine) → CC(C)Br + CC(=O)N(C)CBr
Broken: C-C in CC(=O)N(C)CC(C)C 335.4, Br-Br in BrBr (bromine) 192.5
Formed: C-Br in CC(C)Br 297.8, C-Br in CC(=O)N(C)CBr 270.7
ΔH = 527.9 - 568.5 = -40.6 kJ/mol

O=CC1CNCCO1 + F (hydrogen fluoride) → O=CF + C1COCCN1
Broken: C-C in O=CC1CNCCO1 338.2, F-H in F (hydrogen fluoride) 570.3
Formed: C-F in O=CF 504.0, C-H in C1COCCN1 403.6
ΔH = 908.5 - 907.6 = 0.9 kJ/mol

CC(=O)C(O)CCl + F (hydrogen fluoride) → CC(=O)C(O)C(F)Cl + [H][H] (hydrogen)
Broken: C-H in CC(=O)C(O)CCl 409.5, F-H in F (hydrogen fluoride) 570.3
Formed: C-F in CC(=O)C(O)C(F)Cl 460.7, H-H in [H][H] (hydrogen) 435.4
ΔH = 979.8 - 896.1 = 83.7 kJ/mol